## Computed bond strengths of OCc1nccnc1Br (gas phase, 298.15 K, machine-learned potential, ±2 kJ/mol)

bond	radicals formed	bond dissociation enthalpy (kJ/mol)
C-H	OCc1n[c]cnc1Br + [H]	459.0
C-H	OCc1nc[c]nc1Br + [H]	458.5
O-H	[O]Cc1nccnc1Br + [H]	456.4
C-C	[CH2]O + Brc1[c]nccn1	414.8
C-O	[OH] + [CH2]c1nccnc1Br	350.6
C-H	O[CH]c1nccnc1Br + [H]	328.1
C-Br	OCc1[c]nccn1 + [Br]	323.1